Distorted molecules, calculated positions (Å) and forces (eV/Å, ±0.009). Atoms in the order of the SMILES, hydrogens last

C=CC(=C)c1ccc(N)cc1:

Energy above the relaxed shape: 2.604 eV

22
positions, forces
C -2.649 0.766 -1.113 -3.544 -7.926 -3.746
C -1.899 1.532 -0.549 -2.153 13.688 2.399
C -0.732 1.785 0.091 3.944 -1.871 1.466
C -0.207 2.893 0.634 -0.614 0.136 -0.267
C 0.003 0.493 0.124 1.213 -0.309 0.553
C -0.164 -0.398 1.184 0.023 0.005 -0.053
C 0.516 -1.607 1.219 0.003 -0.067 -0.036
C 1.384 -1.962 0.185 -0.019 0.005 0.026
N 2.024 -3.205 0.186 -0.012 0.011 0.010
C 1.548 -1.079 -0.883 -0.004 -0.038 -0.034
C 0.863 0.129 -0.910 -0.011 -0.009 0.012
H -3.623 0.861 -1.568 0.230 0.432 0.219
H -2.178 -0.206 -1.125 -0.558 -1.090 -0.553
H -2.545 2.786 -0.551 1.584 -2.847 0.063
H 0.762 2.878 1.110 -0.048 -0.125 -0.059
H -0.746 3.832 0.609 -0.068 -0.008 -0.036
H -0.834 -0.139 1.993 -0.001 0.011 0.034
H 0.371 -2.286 2.050 -0.001 0.006 0.000
H 2.162 -3.593 1.105 0.003 -0.002 -0.002
H 2.878 -3.226 -0.346 0.012 -0.006 -0.006
H 2.212 -1.342 -1.696 -0.003 -0.002 0.000
H 1.001 0.802 -1.746 0.019 0.006 0.007

C#C[C@H](O)CC(=O)Cc1ccc(Cl)cc1:

Energy above the relaxed shape: 0.503 eV

26
positions, forces
C 1.137 0.692 -4.437 -0.019 0.012 -0.042
C 1.618 0.419 -3.367 0.023 -0.001 0.037
C 2.175 0.097 -2.041 -0.028 -0.009 0.008
O 2.797 -1.167 -2.009 0.033 0.020 -0.002
C 1.095 0.226 -0.965 0.008 0.037 -0.014
C -0.047 -0.749 -1.157 -0.040 0.021 0.014
O 0.100 -1.799 -1.749 0.011 -0.022 -0.015
C -1.383 -0.371 -0.550 -0.001 -0.026 -0.031
C -1.256 -0.095 0.926 0.137 -0.863 0.164
C -1.351 1.197 1.437 0.082 0.426 0.955
C -1.194 1.443 2.796 0.498 -2.421 1.244
C -0.910 0.275 3.736 -1.222 5.688 -3.489
Cl -0.737 0.676 5.343 0.221 -0.160 1.442
C -0.839 -0.918 3.166 0.433 -2.723 0.626
C -0.998 -1.147 1.807 -0.190 0.460 -0.880
H 0.729 0.922 -5.390 0.006 -0.007 0.015
H 2.961 0.820 -1.822 0.006 0.004 -0.001
H 2.090 -1.810 -2.135 -0.026 -0.024 -0.003
H 0.706 1.246 -0.934 0.006 -0.017 -0.003
H 1.542 0.023 0.010 0.007 -0.006 0.011
H -2.075 -1.189 -0.744 0.013 0.016 -0.002
H -1.744 0.521 -1.066 -0.005 0.001 0.002
H -1.556 2.023 0.768 0.000 0.032 0.019
H -1.271 2.445 3.192 0.020 -0.046 0.116
H -0.641 -1.733 3.847 0.024 -0.402 -0.201
H -0.922 -2.156 1.425 0.005 0.014 0.036

CC(=O)/C=C\[C@H](C=O)c1ccncc1:

Energy above the relaxed shape: 0.418 eV

25
positions, forces
C 0.955 -3.606 1.416 -1.042 -1.617 -1.849
C 0.358 -2.361 0.891 -1.687 2.327 2.292
O -0.358 -1.660 1.653 1.084 -1.195 -1.225
C 0.626 -1.919 -0.475 0.688 -1.587 -0.138
C 0.016 -0.941 -1.134 0.594 -0.523 0.382
C -0.984 -0.015 -0.635 -1.704 0.830 0.185
C -2.024 0.338 -1.727 -0.061 0.504 0.977
O -1.962 -0.061 -2.858 -0.193 0.054 -0.135
C -0.348 1.278 -0.169 0.448 0.025 0.675
C -0.170 1.542 1.210 -0.274 0.799 -1.042
C 0.386 2.754 1.574 1.195 -0.002 -0.600
N 0.936 3.640 0.697 -0.794 0.162 1.138
C 0.745 3.399 -0.573 -0.194 -0.986 -1.416
C 0.142 2.214 -1.063 -0.191 0.542 -0.771
H 0.596 -4.433 0.722 0.448 0.713 0.861
H 0.653 -3.834 2.413 -0.234 0.107 0.552
H 2.010 -3.606 1.322 1.113 0.093 -0.055
H 1.325 -2.567 -1.019 -0.166 0.467 0.103
H 0.343 -0.812 -2.121 0.197 0.334 -1.376
H -1.540 -0.456 0.207 0.218 0.208 -0.214
H -2.846 1.046 -1.357 0.739 -0.725 -0.478
H -0.506 0.852 1.944 -0.245 -0.470 0.441
H 0.555 3.007 2.604 -0.133 -0.014 0.339
H 1.082 4.127 -1.314 0.112 -0.085 0.388
H 0.032 2.089 -2.164 0.082 0.039 0.964

C#CCOS(=O)(=O)c1ccccc1:

Energy above the relaxed shape: 2.419 eV

21
positions, forces
C 1.972 0.386 1.795 -1.340 -6.234 -1.309
C 1.684 -0.829 1.528 1.538 7.460 1.372
C 1.183 -2.129 1.288 6.446 1.837 -7.265
O 0.832 -2.278 -0.196 0.198 0.052 1.848
S -0.668 -1.938 -0.582 -1.254 1.464 13.014
O -0.793 -2.443 -1.795 -1.456 -3.655 -8.470
O -1.516 -2.336 0.645 2.515 1.131 -4.394
C -0.689 -0.224 -0.641 -0.302 0.673 0.497
C -1.319 0.565 0.330 -1.478 -3.480 1.963
C -1.374 1.894 0.301 1.124 4.186 -1.527
C -0.651 2.558 -0.778 -1.377 -0.730 0.668
C -0.054 1.754 -1.757 0.442 2.249 0.676
C -0.040 0.370 -1.671 0.980 0.902 -1.760
H 2.445 1.287 2.026 0.249 0.810 0.149
H 0.455 -2.272 1.831 -7.384 -2.330 5.139
H 2.034 -2.739 1.383 0.479 -1.541 0.257
H -1.844 -0.002 1.144 0.578 0.611 -0.876
H -1.895 2.565 1.022 0.403 -1.086 -0.430
H -0.688 3.667 -0.885 0.202 -1.108 0.164
H 0.504 2.342 -2.494 -0.207 -0.815 -0.144
H 0.517 -0.129 -2.464 -0.358 -0.395 0.428